Calculated bonds broken and formed (gas phase, 298.15 K, bond dissociation enthalpies in kcal/mol, ±0.5 kcal/mol):

Oc1cccnc1Cl + chloromethane (CCl) -> Cc1ccnc(Cl)c1O + hydrogen chloride (Cl): ΔH -11.6 kcal/mol
  broken: C-H in Oc1cccnc1Cl 114.7, C-Cl in chloromethane (CCl) 83.6
  formed: C-C in Cc1ccnc(Cl)c1O 106.9, H-Cl in hydrogen chloride (Cl) 103.0